Bonds broken and formed (calculated, gas phase, 298.15 K, bond dissociation enthalpies in kcal/mol, ±0.5 kcal/mol):

OCC(O)C(O)B(O)O + CCl (chloromethane) → C (methane) + OCC(O)(Cl)C(O)B(O)O; broken H-C in OCC(O)C(O)B(O)O 96.3, C-Cl in CCl (chloromethane) 83.6; formed H-C in C (methane) 104.7, C-Cl in OCC(O)(Cl)C(O)B(O)O 87.4; ΔH 179.9 - 192.1 = -12.2 kcal/mol

CNC(=O)C(N)Br + Cl (hydrogen chloride) → CNC(=O)C(N)(Cl)Br + [H][H] (hydrogen); broken C-H in CNC(=O)C(N)Br 86.8, Cl-H in Cl (hydrogen chloride) 103.0; formed C-Cl in CNC(=O)C(N)(Cl)Br 67.7, H-H in [H][H] (hydrogen) 104.1; ΔH 189.8 - 171.8 = 18.0 kcal/mol

CC(C)C(O)C(O)CF + ClCl (chlorine) → CC(C)C(O)C(O)C(F)Cl + Cl (hydrogen chloride); broken C-H in CC(C)C(O)C(O)CF 101.1, Cl-Cl in ClCl (chlorine) 57.8; formed C-Cl in CC(C)C(O)C(O)C(F)Cl 84.8, H-Cl in Cl (hydrogen chloride) 103.0; ΔH 158.9 - 187.8 = -28.9 kcal/mol